Enthalpies of isomers (computed, gas phase, 298.15 K, machine-learned potential, ±0.02 eV):

C7H10N2O:

isomer,relative enthalpy (eV)
NCc1cnccc1CO,0.000
NCc1ccncc1CO,0.018
NCc1cncc(CO)c1,0.191
CC(C)c1cc(C=O)[nH]n1,0.200
CC(C)c1cc(C=O)n[nH]1,0.229
CN(C)c1ccncc1O,0.283
CN(C)c1cncc(O)c1,0.359
COc1cncc(CN)c1,0.451
OCc1cc(C2CC2)n[nH]1,1.192
OCc1cc(C2CC2)[nH]n1,1.198
COc1cc(C2CC2)[nH]n1,1.473
COc1cc(C2CC2)n[nH]1,1.560

C7H12N2O:

isomer,relative enthalpy (eV)
CC(=O)[C@@H](CN)CCC#N,0.000
CC#CC[C@@H](CN)C(N)=O,0.706
C#CC[C@@H](CN)NC(C)=O,0.989
C#C[C@@H](CN)CNC(C)=O,1.051
CC(C)[C@@H](CCC#N)N=O,2.108
CC#CC[C@@H](N=O)N(C)C,4.176